Conformers (computed, isolated molecules, atoms numbered as in the SMILES, hydrogens last, ±0.004 eV)

CC(C)(C)[C@H](N)C(=O)NCC=O:

{"conformer": "1", "shape": "C1-C2-C5-N6 -54°; C2-C5-N6-H23 55°; C2-C5-C7-O8 -78°; C5-C7-N9-C10 -175°; C7-N9-C10-C11 175°", "delta_e_ev": 0.000}
{"conformer": "2", "shape": "C1-C2-C5-N6 -59°; C2-C5-N6-H23 54°; C2-C5-C7-O8 -85°; C5-C7-N9-C10 164°; C7-N9-C10-C11 -84°; hydrogen bond N9-H···N6 2.14 Å", "delta_e_ev": 0.015}
{"conformer": "3", "shape": "C1-C2-C5-N6 -61°; C2-C5-N6-H23 51°; C2-C5-C7-O8 -81°; C5-C7-N9-C10 -175°; C7-N9-C10-C11 82°", "delta_e_ev": 0.026}
{"conformer": "4", "shape": "C1-C2-C5-N6 -165°; C2-C5-N6-H23 -42°; C2-C5-C7-O8 -47°; C5-C7-N9-C10 176°; C7-N9-C10-C11 -177°", "delta_e_ev": 0.039}

CC(C)(C)[C@H](N)C(=O)NCCC#N:

{"conformer": "1", "shape": "C1-C2-C5-N6 -56°; C2-C5-N6-H24 53°; C2-C5-C7-O8 -81°; C5-C7-N9-C10 173°; C7-N9-C10-C11 -69°", "delta_e_ev": 0.000}
{"conformer": "2", "shape": "C1-C2-C5-N6 74°; C2-C5-N6-H24 -43°; C2-C5-C7-O8 -41°; C5-C7-N9-C10 -175°; C7-N9-C10-C11 71°; hydrogen bond N9-H···N6 2.06 Å", "delta_e_ev": 0.033}
{"conformer": "3", "shape": "C1-C2-C5-N6 74°; C2-C5-N6-H24 -40°; C2-C5-C7-O8 -46°; C5-C7-N9-C10 174°; C7-N9-C10-C11 -73°", "delta_e_ev": 0.053}
{"conformer": "4", "shape": "C1-C2-C5-N6 -54°; C2-C5-N6-H24 52°; C2-C5-C7-O8 -78°; C5-C7-N9-C10 -178°; C7-N9-C10-C11 75°", "delta_e_ev": 0.057}

CC(C)(C)[C@H](N)C(=O)NCCN:

{"conformer": "1", "shape": "C1-C2-C5-N6 -66°; C2-C5-N6-H23 -84°; C2-C5-C7-O8 83°; C5-C7-N9-C10 171°; C7-N9-C10-C11 169°", "delta_e_ev": 0.000}
{"conformer": "2", "shape": "C1-C2-C5-N6 62°; C2-C5-N6-H23 56°; C2-C5-C7-O8 -80°; C5-C7-N9-C10 -171°; C7-N9-C10-C11 83°", "delta_e_ev": 0.011}
{"conformer": "3", "shape": "C1-C2-C5-N6 -178°; C2-C5-N6-H23 170°; C2-C5-C7-O8 -83°; C5-C7-N9-C10 177°; C7-N9-C10-C11 97°", "delta_e_ev": 0.017}
{"conformer": "4", "shape": "C1-C2-C5-N6 -46°; C2-C5-N6-H23 75°; C2-C5-C7-O8 -51°; C5-C7-N9-C10 177°; C7-N9-C10-C11 155°", "delta_e_ev": 0.045}
{"conformer": "5", "shape": "C1-C2-C5-N6 -180°; C2-C5-N6-H23 -87°; C2-C5-C7-O8 90°; C5-C7-N9-C10 174°; C7-N9-C10-C11 -89°", "delta_e_ev": 0.045}

CC(C)(C)[C@H](N)C(=O)NCCO:

{"conformer": "1", "shape": "C1-C2-C5-N6 -55°; C2-C5-N6-H23 52°; C2-C5-C7-O8 -79°; C5-C7-N9-C10 -172°; C7-N9-C10-C11 -68°; hydrogen bond O12-H···O8 1.84 Å", "delta_e_ev": 0.000}
{"conformer": "2", "shape": "C1-C2-C5-N6 70°; C2-C5-N6-H23 170°; C2-C5-C7-O8 -76°; C5-C7-N9-C10 -176°; C7-N9-C10-C11 82°", "delta_e_ev": 0.056}
{"conformer": "3", "shape": "C1-C2-C5-N6 -57°; C2-C5-N6-H23 56°; C2-C5-C7-O8 -79°; C5-C7-N9-C10 -173°; C7-N9-C10-C11 81°", "delta_e_ev": 0.073}
{"conformer": "4", "shape": "C1-C2-C5-N6 65°; C2-C5-N6-H23 55°; C2-C5-C7-O8 -81°; C5-C7-N9-C10 179°; C7-N9-C10-C11 -98°", "delta_e_ev": 0.088}
{"conformer": "5", "shape": "C1-C2-C5-N6 -174°; C2-C5-N6-H23 170°; C2-C5-C7-O8 -80°; C5-C7-N9-C10 -176°; C7-N9-C10-C11 -83°", "delta_e_ev": 0.118}

CC(C)(C)CNC(=O)[C@H](N)C(=O)O:

{"conformer": "1", "shape": "C1-C2-C5-N6 180°; C2-C5-N6-C7 -101°; C5-N6-C7-O8 -3°; N6-C7-C9-N10 -2°; C7-C9-N10-H27 -128°; hydrogen bond N6-H···N10 2.12 Å; hydrogen bond N10-H···O12 2.13 Å; hydrogen bond O13-H···O8 1.73 Å", "delta_e_ev": 0.000}
{"conformer": "2", "shape": "C1-C2-C5-N6 180°; C2-C5-N6-C7 -105°; C5-N6-C7-O8 1°; N6-C7-C9-N10 168°; C7-C9-N10-H27 125°; hydrogen bond N6-H···O12 2.04 Å; hydrogen bond N10-H···O8 2.05 Å; hydrogen bond O13-H···N10 1.86 Å", "delta_e_ev": 0.037}

CC(C)(C)CNC(=O)[C@H](N)C1CCC1:

{"conformer": "1", "shape": "C1-C2-C5-N6 178°; C2-C5-N6-C7 -102°; C5-N6-C7-O8 0°; N6-C7-C9-N10 -11°; C7-C9-N10-H28 -87°; hydrogen bond N6-H···N10 2.12 Å", "delta_e_ev": 0.000}
{"conformer": "2", "shape": "C1-C2-C5-N6 63°; C2-C5-N6-C7 -102°; C5-N6-C7-O8 3°; N6-C7-C9-N10 22°; C7-C9-N10-H28 -163°", "delta_e_ev": 0.000}
{"conformer": "3", "shape": "C1-C2-C5-N6 -61°; C2-C5-N6-C7 -103°; C5-N6-C7-O8 1°; N6-C7-C9-N10 -17°; C7-C9-N10-H28 -81°", "delta_e_ev": 0.012}
{"conformer": "4", "shape": "C1-C2-C5-N6 60°; C2-C5-N6-C7 99°; C5-N6-C7-O8 1°; N6-C7-C9-N10 -150°; C7-C9-N10-H28 -46°", "delta_e_ev": 0.052}